Reaction thermochemistry (calculated, isolated molecules, 298.15 K, ±3 kJ/mol)

reaction	type	ΔH (kJ/mol)	Gibbs energy of reaction (kJ/mol)	log10 K
CSSC[Si](C)(C)C + [H][H] -> CS + C[Si](C)(C)CS	cleavage of the disulfide with hydrogen	-16.3	-31.5	5.5
CSSC[Si](C)(C)C + ClCl -> CSSC[Si](C)(C)CCl + Cl	chlorination of a saturated carbon	-108.7	-104.5	18.3
CSSC[Si](C)(C)C + ClCl -> C[Si](C)(C)CSSCCl + Cl	chlorination of a saturated carbon	-114.9	-110.9	19.4
CN=C(Cc1ccco1)Oc1ccccc1 + ClCl -> CN=C(Cc1occc1Cl)Oc1ccccc1 + Cl	chlorination of the aromatic ring	-110.2	-106.4	18.6
CN=C(Cc1ccco1)Oc1ccccc1 + O[N+](=O)[O-] -> CN=C(Cc1ccco1)Oc1cccc([N+](=O)[O-])c1 + O	nitration of the aromatic ring with nitric acid	-125.5	-118.2	20.7
CN=C(Cc1ccco1)Oc1ccccc1 + C -> CCc1ccco1 + CN=COc1ccccc1	exchange of groups with methane	25.5	14.0	-2.4
CN=C(Cc1ccco1)Oc1ccccc1 + C -> CN=C(C)Oc1ccccc1 + Cc1ccco1	exchange of groups with methane	6.8	-8.3	1.5
CN=C(Cc1ccco1)Oc1ccccc1 + ClCl -> CN=C(Cc1ccco1)Oc1cccc(Cl)c1 + Cl	chlorination of the aromatic ring	-119.8	-117.8	20.6
CN=C(Cc1ccco1)Oc1ccccc1 + ClCl -> CN=C(Oc1ccccc1)C(Cl)c1ccco1 + Cl	chlorination of a saturated carbon	-99.7	-95.4	16.7
CN=C(Cc1ccco1)Oc1ccccc1 + [H][H] -> CNC(Cc1ccco1)Oc1ccccc1	hydrogenation of the C=N bond	-77.2	-38.3	6.7
CN=C(Cc1ccco1)Oc1ccccc1 + O[N+](=O)[O-] -> CN=C(Cc1cc([N+](=O)[O-])co1)Oc1ccccc1 + O	nitration of the aromatic ring with nitric acid	-112.4	-105.3	18.4
N#CCC(=O)CCC(=O)O + [H][H] -> N#CCC(O)CCC(=O)O	hydrogenation of the C=O bond	-65.9	-26.3	4.6
N#CCC(=O)CCC(=O)O + CO -> COC(O)(CC#N)CCC(=O)O	addition of methanol to the carbonyl group	-47.1	11.5	-2.0
N#CCC(=O)CCC(=O)O -> CCC(=O)CC#N + O=C=O	loss of carbon dioxide	-22.7	-69.3	12.1
N#CCC(=O)CCC(=O)O + ClCl -> N#CCC(=O)CC(Cl)C(=O)O + Cl	chlorination of a saturated carbon	-100.7	-98.4	17.2
N#CCC(=O)CCC(=O)O + C -> C#N + CCC(=O)CCC(=O)O	exchange of groups with methane	28.4	26.0	-4.6
N#CCC(=O)CCC(=O)O + NO -> N#CCC(CCC(=O)O)=NO + O	oxime formation	-44.7	-36.5	6.4
N#CCC(=O)CCC(=O)O + O -> N#CCC(O)(O)CCC(=O)O	hydration of the carbonyl group	-32.9	19.5	-3.4
N#CCC(=O)CCC(=O)O + ClCl -> N#CC(Cl)C(=O)CCC(=O)O + Cl	chlorination of a saturated carbon	-86.4	-82.7	14.5